Vibrations, calculated (isolated molecules, harmonic):

C[S@@](=O)COC(=N)CS(C)(=O)=O, C5H11NO4S2

Frequencies (harmonic, cm-1): 32, 54, 72, 78, 96, 159, 195, 220, 240, 255, 270, 291, 310, 339, 360, 401, 460, 506, 518, 589, 647, 686, 700, 726, 802, 875, 899, 923, 935, 957, 976, 995, 1016, 1042, 1094, 1126, 1151, 1193, 1258, 1273, 1320, 1337, 1366, 1376, 1390, 1441, 1454, 1456, 1460, 1466, 1475, 1731, 3047, 3061, 3077, 3082, 3150, 3153, 3160, 3164, 3170, 3177, 3506
Zero-point energy: 109.7 kcal/mol
Entropy at 298.15 K (vibrations below 60 cm^-1 counted as 60): 491.7 J/(mol K)
Rotational constants (GHz): 1.463, 0.405, 0.378

C[S@@](=O)COC(=N)C[N+](=O)[O-], C4H8N2O4S

Frequencies (harmonic, cm-1): 27, 42, 50, 92, 142, 162, 203, 242, 259, 323, 338, 360, 427, 497, 574, 588, 654, 666, 705, 768, 836, 908, 935, 960, 987, 999, 1020, 1085, 1105, 1159, 1238, 1298, 1316, 1331, 1344, 1382, 1411, 1453, 1454, 1465, 1472, 1620, 1753, 3051, 3054, 3116, 3129, 3158, 3172, 3186, 3369
Zero-point energy: 87.0 kcal/mol
Entropy at 298.15 K (vibrations below 60 cm^-1 counted as 60): 455.4 J/(mol K)
Rotational constants (GHz): 2.297, 0.479, 0.457

C[S@@](=O)COC(=N)C[Si](C)(C)C, C7H17NO2SSi

Frequencies (harmonic, cm-1): 23, 36, 47, 66, 93, 116, 151, 161, 168, 177, 192, 204, 218, 220, 226, 262, 280, 330, 365, 383, 464, 560, 636, 671, 682, 685, 687, 700, 707, 719, 725, 794, 817, 844, 855, 873, 878, 891, 944, 961, 984, 1054, 1097, 1128, 1147, 1174, 1287, 1290, 1295, 1308, 1312, 1335, 1383, 1443, 1455, 1457, 1458, 1460, 1462, 1470, 1472, 1476, 1478, 1698, 3025, 3025, 3027, 3042, 3052, 3070, 3106, 3107, 3110, 3111, 3112, 3113, 3117, 3146, 3155, 3160, 3533
Zero-point energy: 148.6 kcal/mol
Entropy at 298.15 K (vibrations below 60 cm^-1 counted as 60): 548.8 J/(mol K)
Rotational constants (GHz): 1.238, 0.412, 0.371

C[S@@](=O)COC(=N)Cc1ccc(C#N)cc1, C11H12N2O2S

Frequencies (harmonic, cm-1): 19, 41, 50, 82, 86, 107, 130, 152, 222, 231, 244, 268, 273, 335, 361, 403, 410, 415, 456, 508, 547, 557, 607, 652, 658, 680, 709, 720, 780, 829, 839, 847, 862, 875, 933, 956, 960, 980, 1005, 1009, 1040, 1049, 1096, 1127, 1135, 1183, 1201, 1218, 1230, 1281, 1306, 1325, 1330, 1343, 1354, 1396, 1442, 1445, 1457, 1477, 1482, 1547, 1610, 1658, 1716, 2281, 3051, 3065, 3078, 3124, 3154, 3160, 3164, 3182, 3202, 3210, 3215, 3534
Zero-point energy: 135.3 kcal/mol
Entropy at 298.15 K (vibrations below 60 cm^-1 counted as 60): 527.8 J/(mol K)
Rotational constants (GHz): 0.762, 0.302, 0.243